Calculated proton affinities of COC(=N)Cc1ccncc1 (gas phase, 298.15 K, from a machine-learned potential, ±0.5 kcal/mol)

ion formed: atom; proton affinity (kcal/mol)
- COC(=N)Cc1cc[nH+]cc1: N; 227.5
- COC(=[NH2+])Cc1ccncc1: N; 222.8
- C[OH+]C(=N)Cc1ccncc1: O; 180.6